Geometry and vibrations (calculated, isolated molecules, Å, at the energy minimum)

**C=CC/N=C/C=C\Br, C6H8BrN**

16
C6H8BrN
H -1.24 3.25 2.74
C -0.52 0.90 0.29
H 2.20 -3.32 -0.75
H 0.44 -0.21 -1.67
C -0.80 2.81 1.86
H -0.15 -2.89 -0.26
C -0.26 -0.89 -1.17
H -1.07 -1.13 -1.86
C -1.08 1.57 1.45
C 0.45 -2.16 -0.78
H 2.34 -1.66 -1.55
N -0.88 -0.29 0.01
H 0.21 1.45 -0.31
Br 0.41 3.96 0.99
H -1.79 1.00 2.03
C 1.73 -2.39 -1.04

Harmonic vibrations (cm^-1): 31, 72, 100, 145, 168, 248, 348, 421, 462, 485, 569, 668, 699, 739, 936, 940, 951, 957, 1009, 1023, 1057, 1103, 1173, 1227, 1255, 1313, 1323, 1350, 1397, 1463, 1489, 1634, 1687, 1697, 2991, 3056, 3057, 3144, 3172, 3182, 3233, 3238
Zero-point energy: 330.3 kJ/mol
Entropy at 298.15 K (vibrations below 60 cm^-1 counted as 60): 405.5 J/(mol K)
Rotational constants (GHz): 3.438, 0.436, 0.403

**C=CC/N=C\C=C\Br, C6H8BrN**

16
C6H8BrN
H 0.90 -1.15 -0.19
H -1.73 -0.78 1.46
Br 1.99 -3.25 1.61
H 0.87 1.93 -2.07
N -1.51 0.27 -0.24
H 1.41 2.91 0.07
H -0.28 -2.46 2.34
C 0.65 2.15 -0.00
C -0.69 0.55 -1.41
C 0.17 -1.34 0.58
H 0.13 1.86 0.90
H -0.20 -0.35 -1.80
C 0.35 1.61 -1.18
C -1.09 -0.59 0.60
H -1.37 0.89 -2.20
C 0.41 -2.24 1.54

Harmonic vibrations (cm^-1): 35, 99, 128, 137, 165, 265, 301, 356, 440, 554, 597, 656, 772, 799, 893, 942, 952, 968, 986, 1014, 1039, 1111, 1135, 1223, 1260, 1314, 1323, 1369, 1410, 1451, 1515, 1624, 1680, 1693, 2999, 3069, 3102, 3152, 3164, 3207, 3210, 3249
Zero-point energy: 331.1 kJ/mol
Entropy at 298.15 K (vibrations below 60 cm^-1 counted as 60): 401.7 J/(mol K)
Rotational constants (GHz): 3.264, 0.477, 0.446

**C=CC/N=C/C=C\C#N, C7H8N2**

17
C7H8N2
H 1.98 -3.70 -0.53
C -0.68 -1.47 -0.40
C -0.46 1.82 1.25
C -0.19 3.10 0.95
H -1.68 -1.91 -0.44
C -0.45 0.74 0.26
H -0.21 1.00 -0.77
H -0.45 -1.06 -1.39
C 1.30 -2.93 -0.83
H -0.69 1.54 2.26
H -0.21 3.86 1.72
N -0.72 -0.45 0.63
N 0.39 3.90 -1.44
C 0.13 3.54 -0.37
H 1.43 -2.49 -1.81
C 0.31 -2.53 -0.03
H 0.19 -2.97 0.95

Harmonic vibrations (cm^-1): 34, 73, 96, 141, 167, 228, 297, 369, 394, 458, 501, 552, 646, 717, 776, 921, 938, 944, 954, 998, 1010, 1023, 1057, 1127, 1181, 1234, 1254, 1314, 1343, 1368, 1430, 1464, 1489, 1638, 1687, 1698, 2272, 2997, 3046, 3059, 3146, 3173, 3200, 3216, 3240
Zero-point energy: 352.1 kJ/mol
Entropy at 298.15 K (vibrations below 60 cm^-1 counted as 60): 405.0 J/(mol K)
Rotational constants (GHz): 3.601, 0.652, 0.586